A distorted molecule: computed positions (Å), relaxed positions (Å), forces (eV/Å, ±0.009) and work on the way back, half of force times distance (eV); atoms in the order of the SMILES, hydrogens last

CC(C)(C)C=C=Cc1ccc(C#N)cc1:

atom x y z x0 y0 z0 Fx Fy Fz work
C1 3.75 -0.02 1.70 3.70 -0.05 1.68 -1.56 -3.60 -1.21 0.11
C2 2.22 -0.42 1.37 2.27 -0.48 1.35 2.03 -0.68 0.73 0.06
C3 1.77 -1.33 2.60 1.72 -1.33 2.51 -3.71 0.94 -3.92 0.27
C4 2.27 -1.24 0.12 2.26 -1.30 0.07 -0.72 -3.25 -1.71 0.14
C5 1.36 0.84 1.22 1.41 0.76 1.22 -0.05 -2.38 -4.03 0.09
C6 0.73 1.17 0.07 0.75 1.11 0.15 4.78 -2.05 8.20 0.44
C7 0.04 1.47 -0.90 0.07 1.44 -0.92 -1.74 2.83 -5.52 -0.01
C8 -1.31 1.06 -1.11 -1.30 1.01 -1.20 -0.15 0.91 -3.85 0.15
C9 -1.93 1.43 -2.40 -1.92 1.41 -2.39 2.19 -0.16 2.36 0.02
C10 -3.17 0.96 -2.65 -3.22 1.02 -2.69 -2.17 0.76 -2.32 0.12
C11 -3.89 0.16 -1.77 -3.92 0.21 -1.79 0.66 -0.17 1.28 -0.03
C12 -5.25 -0.20 -2.04 -5.26 -0.20 -2.09 -6.30 -1.98 -1.96 0.08
N13 -6.40 -0.53 -2.37 -6.34 -0.53 -2.33 6.60 1.93 1.96 0.24
C14 -3.23 -0.22 -0.57 -3.31 -0.20 -0.60 -2.36 -0.60 0.23 0.08
C15 -1.94 0.20 -0.29 -2.02 0.20 -0.31 -2.12 -0.25 -0.72 0.09
H16 3.66 0.60 2.52 3.72 0.56 2.59 0.57 1.16 2.20 0.07
H17 4.32 -1.05 1.87 4.33 -0.92 1.83 -1.00 2.65 -0.30 0.17
H18 4.07 0.56 0.87 4.12 0.55 0.87 0.91 0.30 -0.77 0.02
H19 1.70 -0.70 3.45 1.70 -0.75 3.43 0.05 -0.11 1.01 -0.01
H20 2.31 -2.24 2.62 2.34 -2.21 2.66 0.84 -0.48 0.50 0.02
H21 0.66 -1.65 2.22 0.70 -1.66 2.29 2.16 0.63 1.43 0.09
H22 2.70 -0.75 -0.80 2.64 -0.71 -0.77 -0.83 0.01 0.91 0.04
H23 1.20 -1.68 -0.07 1.25 -1.63 -0.18 1.60 1.06 -0.18 0.08
H24 2.89 -2.23 0.16 2.88 -2.18 0.18 -0.85 1.90 0.61 0.06
H25 1.37 1.37 2.08 1.35 1.39 2.11 -0.48 2.20 2.23 0.06
H26 0.52 2.13 -1.66 0.54 2.08 -1.67 -0.61 -0.56 0.40 0.01
H27 -1.39 2.03 -3.15 -1.38 2.03 -3.09 -0.30 -0.32 0.73 0.02
H28 -3.66 1.33 -3.59 -3.69 1.33 -3.61 0.37 -0.71 0.92 -0.01
H29 -3.84 -0.78 0.20 -3.86 -0.82 0.09 0.94 0.46 -1.07 0.04
H30 -1.53 -0.18 0.57 -1.55 -0.11 0.61 1.22 -0.44 1.85 0.01

Sum of the work: 2.52 eV. Energy above the relaxed shape: 2.59 eV